## Calculated bond dissociation enthalpies of COc1cc(CN)c(Cc2ccccc2)o1 (gas phase, 298.15 K, ±0.03 eV)

bond: radicals formed; bond dissociation enthalpy (eV)
- C-O: [CH3] + NCc1cc([O])oc1Cc1ccccc1; 1.864
- C-O: C[O] + NCc1c[c]oc1Cc1ccccc1; 4.708
- C-C: COc1c[c]c(Cc2ccccc2)o1 + [CH2]N; 4.458
- C-N: [CH2]c1cc(OC)oc1Cc1ccccc1 + [NH2]; 3.165
- C-C: COc1cc(CN)[c]o1 + [CH2]c1ccccc1; 4.371
- C-C: [CH2]c1oc(OC)cc1CN + [c]1ccccc1; 3.729
- C-H: [CH2]Oc1cc(CN)c(Cc2ccccc2)o1 + [H]; 4.286
- C-H: COc1[c]c(CN)c(Cc2ccccc2)o1 + [H]; 5.218
- C-H: COc1cc([CH]N)c(Cc2ccccc2)o1 + [H]; 3.595
- N-H: COc1cc(C[NH])c(Cc2ccccc2)o1 + [H]; 4.346
- C-H: COc1cc(CN)c([CH]c2ccccc2)o1 + [H]; 3.503
- C-H: COc1cc(CN)c(Cc2[c]cccc2)o1 + [H]; 4.888
- C-H: COc1cc(CN)c(Cc2c[c]ccc2)o1 + [H]; 4.881
- C-H: COc1cc(CN)c(Cc2cc[c]cc2)o1 + [H]; 4.895